# Tautomeric equilibria (computed, gas phase, 298.15 K, ±0.018 eV)

tautomer A: tautomer B, ΔH (A to B) (eV), ΔG (A to B) (eV)
O=CCC(O)CS: OC=CC(O)CS, 0.313, 0.315
CC(=O)CC(C)CF: CC(O)=CC(C)CF, 0.429, 0.465
CC(=O)CC(C)CF: C=C(O)CC(C)CF, 0.516, 0.545
CC#CC(O)C(O)C=O: CC#CC(O)C(O)=CO, 0.316, 0.298
CC#CC(O)C(O)C=O: CC#CC(O)C(=O)CO, -0.054, -0.082
CC#CC(O)C(O)C=O: CC#CC(=O)C(O)CO, -0.183, -0.187
CC#CC(O)C(O)C=O: CC#CC(O)=C(O)CO, 0.121, 0.108